**Electron affinities of radicals, calculated (gas phase, 298.15 K, from a machine-learned potential, ±2 kJ/mol)**

| radical | anion | electron affinity (kJ/mol) |
| --- | --- | --- |
| CC1C[C](C#N)CCC1S | CC1C[C-](C#N)CCC1S | 144.9 |
| CC1CC(C#N)CCC1[S] | CC1CC(C#N)CCC1[S-] | 242.4 |